# Conformers, computed (isolated molecules, atoms numbered as in the SMILES, hydrogens last, from a machine-learned potential, ±0.1 kcal/mol)

## O=C(O)[C@@H]1CC[C@@](O)(Cl)CNC1

| conformer | shape | ΔE (kcal/mol) |
| --- | --- | --- |
| 1 | O1-C2-O3-H13 -1°; O1-C2-C4-C5 106°; C6-C7-O8-H19 -95°; hydrogen bond O8-H···N11 2.05 Å | 0.00 |
| 2 | O1-C2-O3-H13 -1°; O1-C2-C4-C5 104°; C6-C7-O8-H19 61° | 0.27 |
| 3 | O1-C2-O3-H13 0°; O1-C2-C4-C5 7°; C6-C7-O8-H19 -95°; hydrogen bond O8-H···N11 2.07 Å | 0.36 |
| 4 | O1-C2-O3-H13 0°; O1-C2-C4-C5 -127°; C6-C7-O8-H19 -96°; hydrogen bond O8-H···N11 2.06 Å | 1.05 |
| 5 | O1-C2-O3-H13 -1°; O1-C2-C4-C5 105°; C6-C7-O8-H19 -158° | 1.69 |

## O=C(O)[C@@H]1CC[C@@H](O)[C@H](C(=O)c2nnsn2)C1

| conformer | shape | ΔE (kcal/mol) |
| --- | --- | --- |
| 1 | O1-C2-O3-H18 0°; O1-C2-C4-C5 14°; C6-C7-O8-H25 -166°; C7-C9-C10-O11 -13°; C9-C10-C12-N13 -8°; C2 on C4 equatorial; O8 on C7 equatorial; C10 on C9 equatorial; hydrogen bond O8-H···O11 2.28 Å | 0.00 |
| 2 | O1-C2-O3-H18 -1°; O1-C2-C4-C5 109°; C6-C7-O8-H25 -167°; C7-C9-C10-O11 -11°; C9-C10-C12-N13 170°; C2 on C4 equatorial; O8 on C7 equatorial; C10 on C9 equatorial; hydrogen bond O8-H···O11 2.25 Å | 0.00 |
| 3 | O1-C2-O3-H18 1°; O1-C2-C4-C5 15°; C6-C7-O8-H25 -65°; C7-C9-C10-O11 -75°; C9-C10-C12-N13 -163°; C2 on C4 equatorial; O8 on C7 equatorial; C10 on C9 equatorial | 1.76 |
| 4 | O1-C2-O3-H18 1°; O1-C2-C4-C5 13°; C6-C7-O8-H25 63°; C7-C9-C10-O11 -87°; C9-C10-C12-N13 -176°; C2 on C4 equatorial; O8 on C7 equatorial; C10 on C9 equatorial | 2.02 |
| 5 | O1-C2-O3-H18 0°; O1-C2-C4-C5 115°; C6-C7-O8-H25 -69°; C7-C9-C10-O11 -65°; C9-C10-C12-N13 -172°; C2 on C4 equatorial; O8 on C7 equatorial; C10 on C9 equatorial | 2.03 |

## O=C(O)[C@@H]1CC[C@H](O)[C@@H](C(=O)c2nnsn2)C1

| conformer | shape | ΔE (kcal/mol) |
| --- | --- | --- |
| 1 | O1-C2-O3-H18 0°; O1-C2-C4-C5 -11°; C6-C7-O8-H25 60°; C7-C9-C10-O11 82°; C9-C10-C12-N13 -22°; C2 on C4 axial; O8 on C7 equatorial; C10 on C9 equatorial | 0.00 |
| 2 | O1-C2-O3-H18 1°; O1-C2-C4-C5 133°; C6-C7-O8-H25 64°; C7-C9-C10-O11 78°; C9-C10-C12-N13 -12°; C2 on C4 axial; O8 on C7 equatorial; C10 on C9 equatorial | 0.27 |
| 3 | O1-C2-O3-H18 0°; O1-C2-C4-C5 -10°; C6-C7-O8-H25 57°; C7-C9-C10-O11 -134°; C9-C10-C12-N13 22°; C2 on C4 axial; O8 on C7 equatorial; C10 on C9 equatorial | 1.32 |
| 4 | O1-C2-O3-H18 0°; O1-C2-C4-C5 -4°; C6-C7-O8-H25 -56°; C7-C9-C10-O11 -128°; C9-C10-C12-N13 -164°; C2 on C4 axial; O8 on C7 equatorial; C10 on C9 equatorial | 1.68 |
| 5 | O1-C2-O3-H18 -1°; O1-C2-C4-C5 111°; C6-C7-O8-H25 -170°; C7-C9-C10-O11 108°; C9-C10-C12-N13 -177°; hydrogen bond O8-H···N16 2.04 Å | 3.85 |

## O=C(O)[C@@H]1CC[C@H](O)[C@H](C(=O)c2nnsn2)C1

| conformer | shape | ΔE (kcal/mol) |
| --- | --- | --- |
| 1 | O1-C2-O3-H18 -1°; O1-C2-C4-C5 115°; C6-C7-O8-H25 178°; C7-C9-C10-O11 -16°; C9-C10-C12-N13 170°; C2 on C4 equatorial; O8 on C7 axial; C10 on C9 equatorial; hydrogen bond O8-H···O11 2.07 Å | 0.00 |
| 2 | O1-C2-O3-H18 0°; O1-C2-C4-C5 5°; C6-C7-O8-H25 177°; C7-C9-C10-O11 -16°; C9-C10-C12-N13 169°; C2 on C4 equatorial; O8 on C7 axial; C10 on C9 equatorial; hydrogen bond O8-H···O11 2.08 Å | 0.48 |
| 3 | O1-C2-O3-H18 1°; O1-C2-C4-C5 17°; C6-C7-O8-H25 -60°; C7-C9-C10-O11 -114°; C9-C10-C12-N13 14°; C2 on C4 equatorial; O8 on C7 axial; C10 on C9 equatorial | 2.21 |
| 4 | O1-C2-O3-H18 -1°; O1-C2-C4-C5 109°; C6-C7-O8-H25 61°; C7-C9-C10-O11 -118°; C9-C10-C12-N13 18°; C2 on C4 equatorial; O8 on C7 axial; C10 on C9 equatorial | 2.58 |
| 5 | O1-C2-O3-H18 -1°; O1-C2-C4-C5 110°; C6-C7-O8-H25 -158°; C7-C9-C10-O11 92°; C9-C10-C12-N13 -140°; C2 on C4 equatorial; O8 on C7 axial; C10 on C9 equatorial; hydrogen bond O8-H···N16 2.00 Å | 4.22 |

## O=C(O)[C@@H]1CC[C@@H](O)CCS1

| conformer | shape | ΔE (kcal/mol) |
| --- | --- | --- |
| 1 | O1-C2-O3-H12 3°; O1-C2-C4-C5 36°; C6-C7-O8-H19 -57° | 0.00 |
| 2 | O1-C2-O3-H12 2°; O1-C2-C4-C5 39°; C6-C7-O8-H19 -167° | 1.02 |
| 3 | O1-C2-O3-H12 2°; O1-C2-C4-C5 32°; C6-C7-O8-H19 -59° | 1.24 |
| 4 | O1-C2-O3-H12 180°; O1-C2-C4-C5 -44°; C6-C7-O8-H19 -58° | 2.17 |
| 5 | O1-C2-O3-H12 -1°; O1-C2-C4-C5 -110°; C6-C7-O8-H19 -67° | 2.32 |

## O=C(O)[C@@H]1CC[C@H](O)CCS1

| conformer | shape | ΔE (kcal/mol) |
| --- | --- | --- |
| 1 | O1-C2-O3-H12 3°; O1-C2-C4-C5 36°; C6-C7-O8-H19 53° | 0.00 |
| 2 | O1-C2-O3-H12 -2°; O1-C2-C4-C5 -127°; C6-C7-O8-H19 54° | 0.68 |
| 3 | O1-C2-O3-H12 173°; O1-C2-C4-C5 -15°; C6-C7-O8-H19 63° | 1.47 |
| 4 | O1-C2-O3-H12 -178°; O1-C2-C4-C5 -53°; C6-C7-O8-H19 56° | 1.57 |